# Bond dissociation enthalpies, calculated (gas phase, 298.15 K, some bonds left out, ±0.02 eV)

## C=Cn1cccc1

| bond | radicals formed | bond dissociation enthalpy (eV) |
| --- | --- | --- |
| C-N | vinyl radical, [CH]=C + C1=C[N]C=C1 | 4.065 |
| C-H | [CH]=Cn1cccc1 + hydrogen atom, [H] | 4.901 |
| C-H | C=[C]n1cccc1 + hydrogen atom, [H] | 4.743 |
| C-H | C=Cn1[c]ccc1 + hydrogen atom, [H] | 5.191 |
| C-H | C=Cn1c[c]cc1 + hydrogen atom, [H] | 5.172 |

## CC(=O)Cn1cccc1

| bond | radicals formed | bond dissociation enthalpy (eV) |
| --- | --- | --- |
| C-C | methyl radical, [CH3] + O=[C]Cn1cccc1 | 3.741 |
| C-C | acetyl radical, C[C]=O + [CH2]n1cccc1 | 3.277 |
| C-N | [CH2]C(C)=O + C1=C[N]C=C1 | 3.185 |
| C-H | [CH2]C(=O)Cn1cccc1 + hydrogen atom, [H] | 4.122 |
| C-H | CC(=O)[CH]n1cccc1 + hydrogen atom, [H] | 3.624 |
| C-H | CC(=O)Cn1[c]ccc1 + hydrogen atom, [H] | 5.193 |
| C-H | CC(=O)Cn1c[c]cc1 + hydrogen atom, [H] | 5.175 |

## CC(C)(C)n1cccc1

| bond | radicals formed | bond dissociation enthalpy (eV) |
| --- | --- | --- |
| C-N | tert-butyl radical, C[C](C)C + C1=C[N]C=C1 | 3.396 |
| C-H | [CH2]C(C)(C)n1cccc1 + hydrogen atom, [H] | 4.475 |
| C-H | CC(C)(C)n1[c]ccc1 + hydrogen atom, [H] | 5.143 |
| C-H | CC(C)(C)n1c[c]cc1 + hydrogen atom, [H] | 5.160 |

## CC(C)n1cccc1

| bond | radicals formed | bond dissociation enthalpy (eV) |
| --- | --- | --- |
| C-C | methyl radical, [CH3] + C[CH]n1cccc1 | 3.580 |
| C-N | isopropyl radical, C[CH]C + C1=C[N]C=C1 | 3.461 |
| C-H | [CH2]C(C)n1cccc1 + hydrogen atom, [H] | 4.431 |
| C-H | CC(C)n1[c]ccc1 + hydrogen atom, [H] | 5.183 |
| C-H | CC(C)n1c[c]cc1 + hydrogen atom, [H] | 5.161 |

## CN(C)n1cccc1

| bond | radicals formed | bond dissociation enthalpy (eV) |
| --- | --- | --- |
| C-N | methyl radical, [CH3] + C[N]n1cccc1 | 2.864 |
| N-N | C[N]C + C1=C[N]C=C1 | 2.398 |
| C-H | [CH2]N(C)n1cccc1 + hydrogen atom, [H] | 4.104 |
| C-H | CN(C)n1[c]ccc1 + hydrogen atom, [H] | 5.186 |
| C-H | CN(C)n1c[c]cc1 + hydrogen atom, [H] | 5.140 |

## CP(C)n1cccc1

| bond | radicals formed | bond dissociation enthalpy (eV) |
| --- | --- | --- |
| C-P | methyl radical, [CH3] + C[P]n1cccc1 | 3.155 |
| N-P | C[P]C + C1=C[N]C=C1 | 3.163 |
| C-H | [CH2]P(C)n1cccc1 + hydrogen atom, [H] | 4.253 |
| C-H | CP(C)n1[c]ccc1 + hydrogen atom, [H] | 5.156 |
| C-H | CP(C)n1c[c]cc1 + hydrogen atom, [H] | 5.141 |